Calculated acidities of COCNC(N)=O (isolated molecules, 298.15 K, from a machine-learned potential, ±0.019 eV)

ion formed      atom  deprotonation enthalpy (eV)
COC[N-]C(N)=O   N     15.502
COCNC([NH-])=O  N     15.513